**Reaction thermochemistry, calculated (isolated molecules, 298.15 K, ±2 kJ/mol)**

reaction: type, heat of reaction (kJ/mol), ΔG (kJ/mol)
- CC(C)CC(N)CCl + ClCl (chlorine) ⇌ CC(CCl)CC(N)CCl + Cl (hydrogen chloride): chlorination of a saturated carbon, -118, -115
- CC(C)CC(N)CCl + O (water) ⇌ CC(C)CC(N)CO + Cl (hydrogen chloride): exchange of chlorine for hydroxyl, 21, 24
- CC(C)CC(N)CCl + C (methane) ⇌ CC(C)CCN + CCCl (chloroethane): exchange of groups with methane, 29, 18
- CC(C)CC(N)CCl ⇌ C=C(N)CC(C)C + Cl (hydrogen chloride): loss of hydrogen chloride, 37, -8
- CC(C)CC(N)CCl + ClCl (chlorine) ⇌ CC(C)CC(N)C(Cl)Cl + Cl (hydrogen chloride): chlorination of a saturated carbon, -116, -112
- CC(C)CC(N)CCl + C (methane) ⇌ CCC(C)C + NCCCl: exchange of groups with methane, 26, 16